Calculated positions (Å) and forces (eV/Å, ±0.009), one bond to hydrogen stretched or pressed. Atoms in the order of the SMILES, hydrogens last

| molecule | bond | relaxed length (Å) | length (Å) | force on H, away from its neighbour (eV/Å) | energy above the relaxed shape (eV) |
| --- | --- | --- | --- | --- | --- |
| Cc1ccc(C2=CCC[C@@H]2C)cc1 | C1–H14 | 1.088 | 1.306 | -3.957 | 0.528 |
| CC(=O)C[C@@](N)(O)CC(C)(C)C | C4–H17 | 1.088 | 1.307 | -3.994 | 0.533 |
| C[S@@](=O)[C@@H]1NC(=O)[C@@H]1C(N)=O | C1–H13 | 1.088 | 0.958 | 6.451 | 0.371 |
| C[S@@](=O)[C@H]1CC[C@@H]([C@@H]2CO2)C1 | C4–H15 | 1.091 | 1.004 | 3.685 | 0.148 |
| C#C[C@@H](CN)CS | S7–H16 | 1.337 | 1.605 | -3.559 | 0.601 |
| CC(=O)CCP(=O)(O)O | O8–H17 | 0.961 | 1.249 | -6.023 | 1.188 |
| C=C(C)/C=C/N(C)Cc1cccs1 | C1–H15 | 1.081 | 1.297 | -4.157 | 0.549 |

Cc1ccc(C2=CCC[C@@H]2C)cc1

atom x y z Fx Fy Fz
C1 -2.849 3.734 0.172 -2.961 -0.464 -1.485
C2 -1.990 2.512 0.015 -0.183 -0.050 -0.096
C3 -0.601 2.606 -0.022 -0.044 0.065 -0.001
C4 0.195 1.472 -0.142 0.007 -0.008 0.006
C5 -0.373 0.199 -0.240 -0.009 -0.001 0.014
C6 0.467 -0.998 -0.393 -0.009 -0.008 -0.012
C7 0.076 -2.190 -0.868 -0.021 0.017 -0.012
C8 1.173 -3.214 -0.819 0.004 -0.007 -0.002
C9 2.424 -2.356 -0.570 0.013 0.000 0.009
C10 1.911 -1.053 0.070 -0.004 -0.001 0.036
C11 1.985 -1.074 1.597 0.023 -0.022 -0.018
C12 -1.769 0.107 -0.188 0.002 -0.013 0.007
C13 -2.559 1.240 -0.069 0.007 -0.048 0.015
H14 -4.009 3.569 -0.405 3.503 0.526 1.763
H15 -2.371 4.606 -0.268 -0.150 0.004 -0.103
H16 -3.031 3.952 1.225 -0.193 -0.042 -0.092
H17 -0.133 3.581 0.041 0.009 -0.006 -0.008
H18 1.269 1.585 -0.174 -0.001 0.003 0.004
H19 -0.921 -2.413 -1.225 0.012 -0.001 0.007
H20 0.996 -3.927 -0.009 0.000 0.000 0.004
H21 1.248 -3.797 -1.738 0.001 -0.005 0.002
H22 2.894 -2.127 -1.527 -0.001 0.001 -0.009
H23 3.166 -2.854 0.054 -0.005 0.004 -0.007
H24 2.483 -0.199 -0.295 0.004 0.008 -0.010
H25 3.021 -1.118 1.934 -0.010 0.003 -0.004
H26 1.462 -1.950 1.985 0.003 0.003 0.003
H27 1.521 -0.188 2.028 -0.013 0.015 0.004
H28 -2.239 -0.866 -0.230 0.004 0.010 -0.003
H29 -3.636 1.136 -0.033 0.011 0.017 -0.014

CC(=O)C[C@@](N)(O)CC(C)(C)C

atom x y z Fx Fy Fz
C1 -1.763 -2.701 -1.190 0.031 -0.044 -0.011
C2 -0.871 -2.205 -0.086 -0.095 0.078 -0.204
O3 0.152 -2.791 0.212 -0.019 0.061 0.043
C4 -1.334 -0.964 0.641 -1.397 2.135 -2.143
C5 -0.278 -0.268 1.499 -0.026 0.250 -0.144
N6 -0.931 0.827 2.169 0.043 -0.006 0.008
O7 0.172 -1.192 2.494 -0.080 -0.037 -0.031
C8 0.966 0.237 0.749 0.000 0.012 0.038
C9 0.890 1.129 -0.507 -0.021 -0.024 -0.006
C10 -0.001 2.355 -0.325 0.000 0.000 -0.010
C11 2.323 1.604 -0.768 0.015 0.011 0.022
C12 0.438 0.348 -1.744 -0.013 0.017 -0.018
H13 -1.712 -2.005 -2.028 -0.001 0.001 0.009
H14 -2.800 -2.730 -0.856 -0.009 0.007 0.003
H15 -1.441 -3.685 -1.516 -0.010 0.018 0.016
H16 -2.140 -1.287 1.311 -0.080 0.121 -0.125
H17 -1.877 -0.128 -0.204 1.591 -2.568 2.614
H18 -1.622 0.450 2.807 -0.013 0.002 0.008
H19 -0.250 1.314 2.740 -0.005 -0.009 0.004
H20 0.513 -1.960 2.017 0.019 -0.014 -0.005
H21 1.557 -0.644 0.491 0.003 -0.001 -0.005
H22 1.544 0.771 1.511 -0.009 -0.014 -0.019
H23 -1.041 2.082 -0.157 0.015 0.003 0.005
H24 0.320 2.949 0.531 0.000 0.001 -0.003
H25 0.057 2.983 -1.216 0.000 -0.002 0.007
H26 2.698 2.188 0.074 -0.002 -0.004 -0.005
H27 2.360 2.231 -1.659 -0.001 0.000 -0.009
H28 2.995 0.758 -0.919 -0.004 -0.002 0.001
H29 0.612 0.945 -2.640 0.018 0.014 -0.020
H30 -0.624 0.114 -1.722 0.042 0.001 -0.010
H31 0.996 -0.584 -1.849 0.011 -0.007 -0.003

C[S@@](=O)[C@@H]1NC(=O)[C@@H]1C(N)=O

atom x y z Fx Fy Fz
C1 1.110 -0.167 2.424 -5.873 1.628 1.096
S2 0.648 1.067 1.213 -0.130 0.063 -0.024
O3 1.728 2.086 1.180 0.039 -0.009 0.018
C4 1.003 0.057 -0.268 0.024 -0.002 -0.002
N5 1.044 0.947 -1.420 -0.004 -0.018 0.020
C6 -0.108 0.471 -1.983 -0.021 0.014 -0.018
O7 -0.802 0.829 -2.898 0.024 -0.011 0.017
C8 -0.190 -0.661 -0.944 0.005 -0.003 -0.004
C9 -1.483 -0.819 -0.175 -0.020 0.010 -0.028
N10 -2.580 -0.491 -0.884 -0.002 -0.011 0.020
O11 -1.497 -1.244 0.966 0.001 -0.007 0.014
H12 1.019 0.306 3.399 -0.106 0.009 -0.016
H13 2.021 -0.418 2.267 6.127 -1.699 -1.092
H14 0.423 -1.005 2.336 -0.071 0.036 0.020
H15 1.916 -0.512 -0.097 0.000 -0.009 -0.011
H16 1.507 1.840 -1.499 0.003 0.011 -0.003
H17 0.088 -1.627 -1.365 -0.001 -0.002 -0.001
H18 -2.493 -0.059 -1.790 0.004 0.004 -0.001
H19 -3.478 -0.570 -0.441 0.005 -0.001 -0.001

C[S@@](=O)[C@H]1CC[C@@H]([C@@H]2CO2)C1

atom x y z Fx Fy Fz
C1 1.180 -3.171 -0.186 0.006 0.014 -0.008
S2 -0.272 -2.275 -0.747 -0.041 0.009 0.045
O3 -1.069 -1.975 0.473 -0.015 -0.015 0.015
C4 0.580 -0.738 -1.233 -2.684 1.042 2.007
C5 -0.408 0.165 -1.982 -0.041 -0.016 0.086
C6 -1.125 0.920 -0.866 0.013 0.007 -0.039
C7 -0.020 1.214 0.158 0.006 0.006 -0.004
C8 -0.553 1.296 1.555 -0.008 0.005 0.035
C9 -0.936 2.569 2.157 0.032 -0.001 -0.016
O10 0.294 1.932 2.519 -0.028 0.002 -0.016
C11 1.015 0.073 -0.004 -0.040 0.011 0.029
H12 1.700 -2.590 0.574 -0.009 -0.006 -0.003
H13 1.828 -3.380 -1.035 0.002 0.002 -0.001
H14 0.815 -4.101 0.244 0.004 0.008 -0.008
H15 1.341 -1.038 -1.815 2.814 -1.080 -2.120
H16 0.160 0.859 -2.603 0.016 0.013 -0.015
H17 -1.078 -0.395 -2.635 -0.010 0.003 -0.004
H18 -1.876 0.275 -0.411 -0.011 -0.007 0.002
H19 -1.616 1.826 -1.217 -0.005 0.005 0.010
H20 0.457 2.168 -0.076 0.004 0.009 -0.006
H21 -1.028 0.387 1.914 0.004 0.009 -0.007
H22 -1.684 2.593 2.939 -0.006 -0.002 0.010
H23 -0.822 3.480 1.580 0.000 -0.010 0.008
H24 2.018 0.471 -0.148 -0.003 -0.010 -0.006
H25 1.033 -0.543 0.895 -0.001 0.004 0.006

C#C[C@@H](CN)CS

atom x y z Fx Fy Fz
C1 -2.650 0.288 0.806 -0.016 -0.002 0.001
C2 -1.455 0.428 0.716 -0.007 0.001 -0.004
C3 -0.005 0.564 0.548 0.016 -0.020 -0.010
C4 0.666 -0.808 0.647 -0.005 -0.020 0.045
N5 0.294 -1.637 -0.494 -0.009 -0.011 -0.011
C6 0.273 1.270 -0.785 0.045 -0.109 -0.018
S7 2.028 1.543 -1.128 0.713 -3.251 -1.032
H8 -3.702 0.179 0.900 0.010 0.003 0.003
H9 0.385 1.181 1.359 0.000 0.009 0.005
H10 1.745 -0.662 0.628 -0.012 0.012 -0.002
H11 0.404 -1.245 1.617 0.003 0.008 -0.021
H12 -0.701 -1.829 -0.469 0.016 0.006 -0.002
H13 0.765 -2.529 -0.449 -0.003 0.000 0.004
H14 -0.163 0.705 -1.604 -0.006 0.015 0.008
H15 -0.182 2.259 -0.773 0.013 0.042 -0.008
H16 2.348 0.042 -1.596 -0.760 3.317 1.043

CC(=O)CCP(=O)(O)O

atom x y z Fx Fy Fz
C1 -0.597 1.671 -2.205 -0.010 0.013 -0.024
C2 0.070 0.896 -1.106 -0.015 0.008 0.015
O3 1.199 0.461 -1.238 0.024 -0.008 -0.011
C4 -0.734 0.696 0.154 0.004 0.014 0.022
C5 0.026 0.071 1.318 0.030 0.022 0.017
P6 0.477 -1.650 1.002 -0.246 -0.312 0.126
O7 -0.568 -2.358 0.262 -0.074 0.010 -0.144
O8 0.785 -2.271 2.431 -3.258 -4.431 1.386
O9 1.927 -1.616 0.393 0.034 0.005 -0.034
H10 -0.015 1.599 -3.118 0.001 0.004 0.006
H11 -0.679 2.717 -1.906 0.003 -0.008 0.001
H12 -1.608 1.301 -2.369 0.002 -0.002 -0.001
H13 -1.151 1.665 0.439 -0.001 -0.002 -0.007
H14 -1.583 0.062 -0.114 -0.012 -0.006 -0.009
H15 -0.619 0.062 2.196 0.007 -0.005 -0.012
H16 0.918 0.645 1.571 -0.022 -0.009 -0.008
H17 0.023 -3.238 2.642 3.532 4.704 -1.340
H18 1.957 -0.937 -0.305 0.002 0.002 0.014

C=C(C)/C=C/N(C)Cc1cccs1

atom x y z Fx Fy Fz
C1 -0.474 0.366 4.073 -0.906 -3.526 0.416
C2 0.105 0.783 2.935 -0.078 -0.334 -0.003
C3 0.485 2.224 2.751 0.005 0.011 0.032
C4 0.365 -0.156 1.852 0.009 0.000 -0.007
C5 0.952 0.194 0.690 0.013 0.024 -0.023
N6 1.305 -0.652 -0.345 0.016 0.002 -0.026
C7 0.865 -2.027 -0.258 -0.006 -0.004 -0.037
C8 1.256 -0.077 -1.681 -0.007 0.012 0.042
C9 -0.115 -0.062 -2.296 0.003 -0.003 -0.012
C10 -0.539 -0.759 -3.393 -0.029 0.014 -0.002
C11 -1.914 -0.547 -3.692 0.034 -0.013 -0.003
C12 -2.508 0.305 -2.808 0.010 0.011 0.014
S13 -1.406 0.849 -1.614 -0.012 -0.004 -0.004
H14 -0.679 1.054 4.881 -0.073 -0.165 0.087
H15 -0.805 -0.877 4.241 1.060 3.983 -0.542
H16 -0.027 2.656 1.889 -0.008 -0.012 0.008
H17 0.220 2.804 3.631 0.001 0.021 0.011
H18 1.558 2.329 2.580 -0.022 -0.011 0.012
H19 0.063 -1.181 2.021 -0.005 0.016 0.013
H20 1.232 1.226 0.513 -0.002 -0.001 0.002
H21 1.263 -2.578 -1.109 -0.007 0.011 0.019
H22 -0.227 -2.117 -0.262 0.007 -0.005 0.008
H23 1.250 -2.474 0.657 0.004 0.000 0.011
H24 1.907 -0.656 -2.335 0.008 -0.009 -0.006
H25 1.664 0.933 -1.619 -0.005 -0.016 -0.006
H26 0.116 -1.399 -3.966 0.003 -0.003 -0.004
H27 -2.434 -1.007 -4.518 -0.004 -0.003 -0.004
H28 -3.533 0.635 -2.789 -0.009 0.005 0.004